Bond dissociation enthalpies, computed (isolated molecules, 298.15 K, some bonds left out, ±2 kJ/mol):

N#CCOC(=O)c1cccc(N)c1:

bond: radicals formed | bond dissociation enthalpy (kJ/mol)
- C-H: N#CCOC(=O)c1[c]ccc(N)c1 + hydrogen atom ([H]) | 481.2
- C-H: N#CCOC(=O)c1[c]c(N)ccc1 + hydrogen atom ([H]) | 479.2
- C-C: [C]#N + [CH2]OC(=O)c1cccc(N)c1 | 478.0
- C-H: N#CCOC(=O)c1cc[c]c(N)c1 + hydrogen atom ([H]) | 474.5
- C-H: N#CCOC(=O)c1c[c]cc(N)c1 + hydrogen atom ([H]) | 472.9
- C-C: N#CCO[C]=O + Nc1c[c]ccc1 | 461.1
- C-N: N#CCOC(=O)c1c[c]ccc1 + amino radical ([NH2]) | 439.6
- C-O: N#CC[O] + Nc1cccc([C]=O)c1 | 421.4
- N-H: N#CCOC(=O)c1cccc([NH])c1 + hydrogen atom ([H]) | 387.2
- C-H: N#C[CH]OC(=O)c1cccc(N)c1 + hydrogen atom ([H]) | 376.7
- C-O: [CH2]C#N + Nc1cccc(C([O])=O)c1 | 320.0

Cc1ccc(CC(O)(Br)C#N)cc1:

- C-H: Cc1[c]cc(CC(O)(Br)C#N)cc1 + hydrogen atom ([H]) | 472.5
- C-H: Cc1c[c]c(CC(O)(Br)C#N)cc1 + hydrogen atom ([H]) | 469.5
- C-C: Cc1ccc(C[C](O)Br)cc1 + [C]#N | 456.4
- C-C: methyl radical ([CH3]) + N#CC(O)(Br)Cc1cc[c]cc1 | 434.2
- C-C: Cc1cc[c]cc1 + [CH2]C(O)(Br)C#N | 432.8
- C-H: [CH2]c1ccc(CC(O)(Br)C#N)cc1 + hydrogen atom ([H]) | 375.2
- C-H: Cc1ccc([CH]C(O)(Br)C#N)cc1 + hydrogen atom ([H]) | 373.2
- C-O: Cc1ccc(C[C](Br)C#N)cc1 + hydroxyl radical ([OH]) | 360.3
- C-C: [CH2]c1ccc(C)cc1 + N#C[C](O)Br | 296.0
- C-Br: Cc1ccc(C[C](O)C#N)cc1 + bromine atom ([Br]) | 233.6

CN(C)C1=CC(=O)C=CC1=O:

- C-H: CN(C)C1=CC(=O)[C]=CC1=O + hydrogen atom ([H]) | 473.7
- C-H: CN(C)C1=[C]C(=O)C=CC1=O + hydrogen atom ([H]) | 473.5
- C-H: CN(C)C1=CC(=O)C=[C]C1=O + hydrogen atom ([H]) | 472.2
- C-N: C[N]C + O=C1[C]=CC(=O)C=C1 | 415.1
- C-H: [CH2]N(C)C1=CC(=O)C=CC1=O + hydrogen atom ([H]) | 362.9
- C-N: methyl radical ([CH3]) + C[N]C1=CC(=O)C=CC1=O | 306.0

FC(F)(F)CC=Cc1cccc(C(F)(F)F)c1:

- C-F: fluorine atom ([F]) + F[C](F)CC=Cc1cccc(C(F)(F)F)c1 | 534.5
- C-F: F[C](F)c1cccc(C=CCC(F)(F)F)c1 + fluorine atom ([F]) | 498.1
- C-C: [CH]=CCC(F)(F)F + FC(F)(F)c1c[c]ccc1 | 491.2
- C-H: FC(F)(F)CC=Cc1cc[c]c(C(F)(F)F)c1 + hydrogen atom ([H]) | 479.5
- C-H: FC(F)(F)CC=Cc1[c]c(C(F)(F)F)ccc1 + hydrogen atom ([H]) | 475.4
- C-H: FC(F)(F)CC=Cc1c[c]cc(C(F)(F)F)c1 + hydrogen atom ([H]) | 474.3
- C-H: FC(F)(F)CC=Cc1[c]ccc(C(F)(F)F)c1 + hydrogen atom ([H]) | 470.9
- C-C: FC(F)(F)CC=Cc1c[c]ccc1 + F[C](F)F | 461.4
- C-H: FC(F)(F)C[C]=Cc1cccc(C(F)(F)F)c1 + hydrogen atom ([H]) | 459.3
- C-H: FC(F)(F)CC=[C]c1cccc(C(F)(F)F)c1 + hydrogen atom ([H]) | 437.4
- C-C: [CH2]C(F)(F)F + [CH]=Cc1cccc(C(F)(F)F)c1 | 433.6
- C-H: FC(F)(F)[CH]C=Cc1cccc(C(F)(F)F)c1 + hydrogen atom ([H]) | 356.5
- C-C: F[C](F)F + [CH2]C=Cc1cccc(C(F)(F)F)c1 | 341.6

C#CCc1cccc(P(C)(C)=O)c1:

- C-H: [C]#CCc1cccc(P(C)(C)=O)c1 + hydrogen atom ([H]) | 558.4
- C-H: C#CCc1c[c]cc(P(C)(C)=O)c1 + hydrogen atom ([H]) | 471.1
- C-H: C#CCc1[c]ccc(P(C)(C)=O)c1 + hydrogen atom ([H]) | 470.6
- C-C: [C]#C + [CH2]c1cccc(P(C)(C)=O)c1 | 470.6
- C-H: C#CCc1cc[c]c(P(C)(C)=O)c1 + hydrogen atom ([H]) | 467.9
- C-H: C#CCc1[c]c(P(C)(C)=O)ccc1 + hydrogen atom ([H]) | 467.5
- C-H: C#CCc1cccc(P([CH2])(C)=O)c1 + hydrogen atom ([H]) | 430.4
- C-P: C#CCc1c[c]ccc1 + C[P](C)=O | 407.6
- C-C: C#C[CH2] + CP(C)(=O)c1c[c]ccc1 | 382.7
- C-P: C#CCc1cccc([P](C)=O)c1 + methyl radical ([CH3]) | 357.5
- C-H: C#C[CH]c1cccc(P(C)(C)=O)c1 + hydrogen atom ([H]) | 333.5